Conformers (computed, gas phase, atoms numbered as in the SMILES, hydrogens last, ±0.1 kcal/mol):

**O=C(O)[C@H]1CCC[C@H](CO)O1**

conformer	shape	energy above the lowest (kcal/mol)
1	O1-C2-O3-H12 0°; O1-C2-C4-C5 23°; C7-C8-C9-O10 179°; C8-C9-O10-H23 46°; C2 on C4 axial; C9 on C8 equatorial; hydrogen bond O10-H···O11 2.27 Å	0.00
2	O1-C2-O3-H12 -1°; O1-C2-C4-C5 -122°; C7-C8-C9-O10 -61°; C8-C9-O10-H23 -55°; C2 on C4 axial; C9 on C8 equatorial	0.02
3	O1-C2-O3-H12 -178°; O1-C2-C4-C5 29°; C7-C8-C9-O10 -60°; C8-C9-O10-H23 -56°; C2 on C4 axial; C9 on C8 equatorial; hydrogen bond O3-H···O11 2.01 Å	0.44
4	O1-C2-O3-H12 -177°; O1-C2-C4-C5 31°; C7-C8-C9-O10 170°; C8-C9-O10-H23 169°; C2 on C4 axial; C9 on C8 equatorial; hydrogen bond O3-H···O11 2.03 Å	1.04
5	O1-C2-O3-H12 -177°; O1-C2-C4-C5 29°; C7-C8-C9-O10 173°; C8-C9-O10-H23 -78°; C2 on C4 axial; C9 on C8 equatorial; hydrogen bond O3-H···O11 2.01 Å	1.47

**O=C(O)[C@H]1CCC[C@@H](CO)O1**

conformer	shape	energy above the lowest (kcal/mol)
1	O1-C2-O3-H12 180°; O1-C2-C4-C5 63°; C7-C8-C9-O10 -175°; C8-C9-O10-H23 -54°; C2 on C4 equatorial; C9 on C8 equatorial; hydrogen bond O3-H···O11 1.91 Å	0.00
2	O1-C2-O3-H12 0°; O1-C2-C4-C5 -117°; C7-C8-C9-O10 179°; C8-C9-O10-H23 -53°; C2 on C4 equatorial; C9 on C8 equatorial	0.69
3	O1-C2-O3-H12 0°; O1-C2-C4-C5 23°; C7-C8-C9-O10 179°; C8-C9-O10-H23 -49°; C2 on C4 equatorial; C9 on C8 equatorial	0.86
4	O1-C2-O3-H12 1°; O1-C2-C4-C5 78°; C7-C8-C9-O10 62°; C8-C9-O10-H23 54°; C2 on C4 equatorial; C9 on C8 equatorial	1.20
5	O1-C2-O3-H12 1°; O1-C2-C4-C5 -108°; C7-C8-C9-O10 -62°; C8-C9-O10-H23 -177°; C2 on C4 equatorial; C9 on C8 equatorial	3.27